## Conformers (calculated, isolated molecules, atoms numbered as in the SMILES, hydrogens last, machine-learned potential, ±0.4 kJ/mol)

### CCc1cc(C[C@H](O)C=O)ccc1/C=C/c1nncnc1Br

| conformer | shape | ΔE (kJ/mol) |
| --- | --- | --- |
| 1 | C1-C2-C3-C4 103°; C4-C5-C6-C7 -106°; C5-C6-C7-O8 -172°; C6-C7-O8-H32 -124°; C6-C7-C9-O10 122°; hydrogen bond O8-H···O10 2.03 Å | 0.00 |
| 2 | C1-C2-C3-C4 -103°; C4-C5-C6-C7 -104°; C5-C6-C7-O8 -172°; C6-C7-O8-H32 -125°; C6-C7-C9-O10 122°; hydrogen bond O8-H···O10 2.03 Å | 0.14 |
| 3 | C1-C2-C3-C4 103°; C4-C5-C6-C7 73°; C5-C6-C7-O8 -174°; C6-C7-O8-H32 -124°; C6-C7-C9-O10 122°; hydrogen bond O8-H···O10 2.03 Å | 0.16 |
| 4 | C1-C2-C3-C4 103°; C4-C5-C6-C7 -100°; C5-C6-C7-O8 -66°; C6-C7-O8-H32 -126°; C6-C7-C9-O10 123°; hydrogen bond O8-H···O10 2.05 Å | 2.05 |
| 5 | C1-C2-C3-C4 -8°; C4-C5-C6-C7 -103°; C5-C6-C7-O8 -173°; C6-C7-O8-H32 -124°; C6-C7-C9-O10 121°; hydrogen bond O8-H···O10 2.04 Å | 10.32 |

### CCc1cc(C[C@H](O)C=O)ccc1/C=C\c1nncnc1Br

| conformer | shape | ΔE (kJ/mol) |
| --- | --- | --- |
| 1 | C1-C2-C3-C4 -95°; C4-C5-C6-C7 -76°; C5-C6-C7-O8 67°; C6-C7-O8-H32 -123°; C6-C7-C9-O10 125°; hydrogen bond O8-H···O10 2.04 Å | 0.00 |
| 2 | C1-C2-C3-C4 -92°; C4-C5-C6-C7 78°; C5-C6-C7-O8 -65°; C6-C7-O8-H32 -124°; C6-C7-C9-O10 122°; hydrogen bond O8-H···O10 2.04 Å | 0.88 |
| 3 | C1-C2-C3-C4 94°; C4-C5-C6-C7 -89°; C5-C6-C7-O8 56°; C6-C7-O8-H32 -51°; C6-C7-C9-O10 -40° | 3.76 |
| 4 | C1-C2-C3-C4 1°; C4-C5-C6-C7 -89°; C5-C6-C7-O8 55°; C6-C7-O8-H32 -52°; C6-C7-C9-O10 -38° | 4.72 |
| 5 | C1-C2-C3-C4 -17°; C4-C5-C6-C7 -104°; C5-C6-C7-O8 -177°; C6-C7-O8-H32 -123°; C6-C7-C9-O10 120°; hydrogen bond O8-H···O10 2.02 Å | 5.55 |

### O=CCNCC=O

| conformer | shape | ΔE (kJ/mol) |
| --- | --- | --- |
| 1 | O1-C2-C3-N4 7°; C2-C3-N4-C5 75°; C3-N4-C5-C6 80°; N4-C5-C6-O7 -137° | 0.00 |
| 2 | O1-C2-C3-N4 5°; C2-C3-N4-C5 70°; C3-N4-C5-C6 72°; N4-C5-C6-O7 -8° | 0.15 |
| 3 | O1-C2-C3-N4 11°; C2-C3-N4-C5 -160°; C3-N4-C5-C6 160°; N4-C5-C6-O7 -11° | 1.22 |
| 4 | O1-C2-C3-N4 103°; C2-C3-N4-C5 -56°; C3-N4-C5-C6 90°; N4-C5-C6-O7 5° | 2.63 |
| 5 | O1-C2-C3-N4 -7°; C2-C3-N4-C5 -71°; C3-N4-C5-C6 -167°; N4-C5-C6-O7 -153° | 2.76 |

### CP(C)/C=C/C=C/P(C)C

| conformer | shape | ΔE (kJ/mol) |
| --- | --- | --- |
| 1 | C1-P2-C4-C5 -130°; C4-C5-C6-C7 180°; C6-C7-P8-C9 130° | 0.00 |
| 2 | C1-P2-C4-C5 19°; C4-C5-C6-C7 178°; C6-C7-P8-C9 126° | 0.38 |
| 3 | C1-P2-C4-C5 133°; C4-C5-C6-C7 -28°; C6-C7-P8-C9 -126° | 12.13 |

### CP(C)/C=C\C=C/P(C)C

| conformer | shape | ΔE (kJ/mol) |
| --- | --- | --- |
| 1 | C1-P2-C4-C5 -130°; C4-C5-C6-C7 180°; C6-C7-P8-C9 131° | 0.00 |
| 2 | C1-P2-C4-C5 136°; C4-C5-C6-C7 177°; C6-C7-P8-C9 -123° | 0.14 |
| 3 | C1-P2-C4-C5 -149°; C4-C5-C6-C7 -174°; C6-C7-P8-C9 121° | 0.87 |
| 4 | C1-P2-C4-C5 175°; C4-C5-C6-C7 168°; C6-C7-P8-C9 175° | 4.06 |

### NC(=O)N1CCC[C@H]2[C@H]3CCS[C@H](B(O)O)[C@H]3N[C@@H]21

| conformer | shape | ΔE (kJ/mol) |
| --- | --- | --- |
| 1 | H20-N1-C2-O3 13°; N1-C2-N4-C5 -150°; S12-C13-B14-O15 -155°; C13-B14-O15-H35 -1°; C13-B14-O16-H36 -2°; hydrogen bond N1-H···N18 2.02 Å; hydrogen bond O15-H···N18 1.99 Å | 0.00 |
| 2 | H20-N1-C2-O3 163°; N1-C2-N4-C5 -154°; S12-C13-B14-O15 143°; C13-B14-O15-H35 1°; C13-B14-O16-H36 7°; hydrogen bond N1-H···N18 1.94 Å | 6.50 |
| 3 | H20-N1-C2-O3 -151°; N1-C2-N4-C5 58°; S12-C13-B14-O15 11°; C13-B14-O15-H35 178°; C13-B14-O16-H36 3°; hydrogen bond O16-H···N18 1.92 Å | 12.69 |
| 4 | H20-N1-C2-O3 157°; N1-C2-N4-C5 -165°; S12-C13-B14-O15 -73°; C13-B14-O15-H35 -180°; C13-B14-O16-H36 -179°; hydrogen bond N1-H···N18 2.12 Å | 19.25 |